Computed vibrations (isolated molecules, harmonic)

**Cc1ccc(CC(=S)OCC(=O)O)cc1, C11H12O3S**

Vibrational wavenumbers, cm⁻¹: 13, 19, 26, 37, 52, 76, 94, 142, 226, 285, 293, 324, 338, 390, 414, 434, 458, 501, 509, 574, 622, 650, 651, 680, 716, 759, 774, 838, 851, 858, 882, 928, 963, 984, 1009, 1034, 1042, 1065, 1083, 1130, 1149, 1174, 1203, 1222, 1242, 1253, 1274, 1306, 1323, 1332, 1346, 1370, 1418, 1439, 1444, 1468, 1481, 1497, 1502, 1554, 1625, 1664, 1845, 3039, 3067, 3085, 3106, 3128, 3144, 3146, 3170, 3170, 3186, 3189, 3774
Zero-point energy: 133.0 kcal/mol
Entropy at 298.15 K (vibrations below 60 cm^-1 counted as 60): 520.9 J/(mol K)
Rotational constants (GHz): 1.293, 0.239, 0.224

**Cc1ccc(CC(=S)OCC(C)C)cc1, C13H18OS**

Vibrational wavenumbers, cm⁻¹: 16, 22, 32, 43, 56, 81, 95, 153, 218, 228, 234, 261, 300, 314, 338, 357, 393, 412, 424, 430, 479, 504, 605, 627, 651, 713, 750, 779, 833, 839, 853, 859, 906, 933, 939, 962, 967, 984, 985, 1009, 1042, 1049, 1065, 1126, 1146, 1161, 1198, 1203, 1209, 1222, 1238, 1248, 1276, 1313, 1326, 1335, 1348, 1366, 1384, 1408, 1417, 1418, 1433, 1444, 1479, 1490, 1496, 1497, 1501, 1502, 1511, 1519, 1554, 1624, 1664, 3025, 3028, 3038, 3054, 3064, 3065, 3098, 3104, 3105, 3118, 3120, 3124, 3127, 3141, 3168, 3169, 3184, 3187
Zero-point energy: 176.9 kcal/mol
Entropy at 298.15 K (vibrations below 60 cm^-1 counted as 60): 540.7 J/(mol K)
Rotational constants (GHz): 0.748, 0.350, 0.284

**Cc1ccc(COC(=S)CC#N)cc1, C11H11NOS**

Vibrational wavenumbers, cm⁻¹: 19, 23, 28, 44, 51, 111, 135, 219, 251, 305, 318, 349, 360, 385, 410, 435, 470, 514, 601, 628, 650, 711, 767, 777, 821, 852, 854, 917, 944, 960, 988, 1001, 1026, 1033, 1042, 1065, 1134, 1189, 1204, 1223, 1238, 1247, 1271, 1302, 1327, 1344, 1365, 1418, 1418, 1448, 1462, 1496, 1497, 1502, 1558, 1627, 1667, 2302, 3040, 3067, 3076, 3107, 3130, 3135, 3151, 3171, 3174, 3187, 3190
Zero-point energy: 122.6 kcal/mol
Entropy at 298.15 K (vibrations below 60 cm^-1 counted as 60): 498.9 J/(mol K)
Rotational constants (GHz): 0.968, 0.388, 0.328

**Cc1ccc(COC(=S)CCF)cc1, C11H13FOS**

Vibrational wavenumbers, cm⁻¹: 11, 17, 23, 41, 62, 85, 147, 181, 195, 228, 284, 321, 371, 406, 412, 438, 469, 531, 554, 650, 658, 715, 732, 782, 827, 854, 867, 881, 956, 965, 987, 993, 1021, 1021, 1042, 1061, 1065, 1101, 1132, 1203, 1212, 1238, 1244, 1245, 1257, 1278, 1326, 1343, 1346, 1372, 1410, 1418, 1424, 1446, 1468, 1497, 1500, 1502, 1517, 1560, 1627, 1670, 3040, 3057, 3068, 3073, 3107, 3112, 3126, 3129, 3137, 3170, 3172, 3186, 3189
Zero-point energy: 136.9 kcal/mol
Entropy at 298.15 K (vibrations below 60 cm^-1 counted as 60): 509.8 J/(mol K)
Rotational constants (GHz): 1.283, 0.259, 0.227